## Computed bonds broken and formed (isolated molecules, 298.15 K, bond dissociation enthalpies in kJ/mol, from a machine-learned potential, ±2 kJ/mol)

C=CC1CCN(Br)C1 + chloromethane, CCl → bromomethane, CBr + C=CC1CCN(Cl)C1
Broken: Br-N in C=CC1CCN(Br)C1 188.0, C-Cl in chloromethane, CCl 349.7
Formed: Br-C in bromomethane, CBr 293.5, N-Cl in C=CC1CCN(Cl)C1 231.1
ΔH = 537.7 - 524.6 = 13.1 kJ/mol

C=CC1CCN(C(C)=O)C1 + methane, C → acetone, CC(C)=O + C=CC1CCNC1
Broken: C-N in C=CC1CCN(C(C)=O)C1 378.3, C-H in methane, C 438.0
Formed: C-C in acetone, CC(C)=O 352.2, N-H in C=CC1CCNC1 381.3
ΔH = 816.3 - 733.5 = 82.8 kJ/mol